**Deprotonation enthalpies, computed (isolated molecules, 298.15 K, ±0.02 eV)**

CS(=O)(=O)COCC=O:

| ion formed | atom | deprotonation enthalpy (eV) |
| --- | --- | --- |
| CS(=O)(=O)CO[CH-]C=O | C | 15.154 |
| [CH2-]S(=O)(=O)COCC=O | C | 15.574 |
| CS(=O)(=O)[CH-]OCC=O | C | 15.680 |

CS(=O)(=O)COCCN:

| ion formed | atom | deprotonation enthalpy (eV) |
| --- | --- | --- |
| [CH2-]S(=O)(=O)COCCN | C | 15.764 |
| CS(=O)(=O)[CH-]OCCN | C | 15.883 |
| CS(=O)(=O)COCC[NH-] | N | 16.552 |

CS(=O)(=O)COCCO:

| ion formed | atom | deprotonation enthalpy (eV) |
| --- | --- | --- |
| CS(=O)(=O)COCC[O-] | O | 15.464 |
| [CH2-]S(=O)(=O)COCCO | C | 15.561 |
| CS(=O)(=O)[CH-]OCCO | C | 15.635 |

CS(=O)(=O)COCCl:

| ion formed | atom | deprotonation enthalpy (eV) |
| --- | --- | --- |
| [CH2-]S(=O)(=O)COCCl | C | 15.519 |
| CS(=O)(=O)[CH-]OCCl | C | 15.607 |

CS(=O)(=O)COCS:

| ion formed | atom | deprotonation enthalpy (eV) |
| --- | --- | --- |
| CS(=O)(=O)COC[S-] | S | 14.541 |
| [CH2-]S(=O)(=O)COCS | C | 15.548 |
| CS(=O)(=O)[CH-]OCS | C | 15.724 |

CS(=O)COCS:

| ion formed | atom | deprotonation enthalpy (eV) |
| --- | --- | --- |
| CS(=O)COC[S-] | S | 14.663 |
| [CH2-]S(=O)COCS | C | 15.820 |
| CS(=O)[CH-]OCS | C | 15.963 |

CSCOCC#N:

| ion formed | atom | deprotonation enthalpy (eV) |
| --- | --- | --- |
| CSCO[CH-]C#N | C | 16.043 |